Tautomers (calculated, isolated molecules, 298.15 K, ±0.4 to 0.8 kcal/mol)

| tautomer A | tautomer B | ΔH (A to B) (kcal/mol) | ΔG (A to B) (kcal/mol) |
| --- | --- | --- | --- |
| CC(=O)NCNC(=O)OCS | C=C(O)NCNC(=O)OCS | 26.8 | 27.9 |
| CC(=O)NCNC(=O)OCS | CC(=O)NCN=C(O)OCS | 18.1 | 18.8 |
| CC(=O)NCNC(=O)OCS | C=C(O)NCN=C(O)OCS | 45.6 | 47.3 |
| CC(=O)NCNC(=O)OCS | CC(O)=NCN=C(O)OCS | 32.9 | 33.7 |
| C=CCC1CCC(C(=O)OC)C1=O | C=CCC1CCC(C(=O)OC)=C1O | -0.8 | -0.2 |
| C=CCC1CCC(C(=O)OC)C1=O | C=CCC1CCC(=C(O)OC)C1=O | 7.2 | 8.1 |
| C=CCC1CCC(C(=O)OC)C1=O | C=CCC1=C(O)C(C(=O)OC)CC1 | 8.0 | 8.1 |
| C=CCC1CCC(C(=O)OC)C1=O | C=CCC1=C(O)C(=C(O)OC)CC1 | 29.3 | 29.0 |
| CS(=O)(=O)C1CC(C#N)OC1=O | CS(=O)(=O)C1=C(O)OC(C#N)C1 | 14.4 | 14.7 |
| C#CCCCCCC(N)=O | C#CCCCCC=C(N)O | 24.1 | 24.7 |
| C#CCCCCCC(N)=O | C#CCCCCCC(=N)O | 12.3 | 13.1 |
| CC(=O)c1cccnc1C(=O)N=[N+]=[N-] | C=C(O)c1cccnc1C(=O)N=[N+]=[N-] | 9.9 | 10.8 |
| CC(C[N+](=O)[O-])c1nccc(Br)c1N | CC(C=[N+]([O-])O)c1nccc(Br)c1N | 10.4 | 10.5 |
| CC(C[N+](=O)[O-])c1nccc(Br)c1N | CC(C[N+](=O)[O-])=C1NC=CC(Br)C1=N | 29.0 | 28.5 |
| CC(C[N+](=O)[O-])c1nccc(Br)c1N | CC(C=[N+]([O-])O)=C1NC=CC(Br)=C1N | 29.3 | 29.3 |
| CC(C[N+](=O)[O-])c1nccc(Br)c1N | CC(C[N+](=O)[O-])=C1NC=CC(Br)=C1N | 22.2 | 21.8 |
| COc1cccc(OCC(C)=O)c1 | COc1cccc(OC=C(C)O)c1 | 7.6 | 7.6 |
| COc1cccc(OCC(C)=O)c1 | C=C(O)COc1cccc(OC)c1 | 11.5 | 11.9 |
| CC(=N)c1ccncc1 | C=C(N)c1ccncc1 | 3.3 | 3.5 |
| CCc1ccc2nc(N(C)C)[nH]c2c1 | CCc1ccc2[nH]c(N(C)C)nc2c1 | 0.0 | 0.0 |
| CN(C(=O)C1CCS1)c1ccc2cnccc2c1 | CN(C(O)=C1CCS1)c1ccc2cnccc2c1 | 19.9 | 20.5 |
| Nc1ncccc1Cl | N=c1[nH]cccc1Cl | 14.2 | 14.2 |